# Reaction thermochemistry (calculated, isolated molecules, 298.15 K, ±1.8 to 6 kJ/mol)

reaction: ΔH (kJ/mol)
C=CC(OC)OC(=O)C[N+](=O)[O-] + O -> COC(OC(=O)C[N+](=O)[O-])C(C)O: -62.8
C=CC(OC)OC(=O)C[N+](=O)[O-] + C=CC=C -> COC(OC(=O)C[N+](=O)[O-])C1CC=CCC1: -178.2
C=CC(OC)OC(=O)C[N+](=O)[O-] + ClCl -> C=CC(OCCl)OC(=O)C[N+](=O)[O-] + Cl: -126.3
C=CC(OC)OC(=O)C[N+](=O)[O-] + O -> COC(CCO)OC(=O)C[N+](=O)[O-]: -50.6
C=CC(OC)OC(=O)C[N+](=O)[O-] + BrBr -> COC(OC(=O)C[N+](=O)[O-])C(Br)CBr: -119.1
C=CC(OC)OC(=O)C[N+](=O)[O-] + 3 [H][H] -> C=CC(OC)OC(=O)CN + 2 O: -456.9
C=CC(OC)OC(=O)C[N+](=O)[O-] + Br -> COC(OC(=O)C[N+](=O)[O-])C(C)Br: -83.8
C=CC(OC)OC(=O)C[N+](=O)[O-] + Cl -> COC(OC(=O)C[N+](=O)[O-])C(C)Cl: -77.0
O=C(O)CCCC(Cl)OC(F)(F)F + ClCl -> O=C(O)C(Cl)CCC(Cl)OC(F)(F)F + Cl: -102.9
O=C(O)CCCC(Cl)OC(F)(F)F + O -> O=C(O)CCCC(O)OC(F)(F)F + Cl: -11.5
O=C(O)CCCC(Cl)OC(F)(F)F + C -> CC(Cl)OC(F)(F)F + CCCC(=O)O: 11.5
O=C(O)CCCC(Cl)OC(F)(F)F + CO -> COC(=O)CCCC(Cl)OC(F)(F)F + O: -19.3
O=C(O)CCCC(Cl)OC(F)(F)F -> O=C(O)CCC=COC(F)(F)F + Cl: 62.3
O=C(O)CCCC(Cl)OC(F)(F)F + CN -> CNC(=O)CCCC(Cl)OC(F)(F)F + O: -27.5
O=C(O)CCCC(Cl)OC(F)(F)F + ClCl -> O=C(O)CCCC(Cl)(Cl)OC(F)(F)F + Cl: -96.4
O=C(O)CCCC(Cl)OC(F)(F)F -> CCCC(Cl)OC(F)(F)F + O=C=O: -28.0
OCCB(O)O + C -> CB(O)O + CCO: 16.6
OCCB(O)O -> O=CCB(O)O + [H][H]: 62.9
OCCB(O)O -> C=CB(O)O + O: 46.6
OCCB(O)O + ClCl -> OB(O)CC(O)Cl + Cl: -143.8
OCCB(O)O + C -> CCB(O)O + CO: 39.4
OCCB(O)O + ClCl -> OCC(Cl)B(O)O + Cl: -122.0
ONC1CC(C=Cc2ccn(COc3cccc(S)c3)n2)CCN1 + O[N+](=O)[O-] -> O=[N+]([O-])c1cn(COc2cccc(S)c2)nc1C=CC1CCNC(NO)C1 + O: -106.5
ONC1CC(C=Cc2ccn(COc3cccc(S)c3)n2)CCN1 + ClCl -> ONC1CC(C=Cc2ccn(COc3cccc(S)c3)n2)C(Cl)CN1 + Cl: -119.7
ONC1CC(C=Cc2ccn(COc3cccc(S)c3)n2)CCN1 + Br -> ONC1CC(C(Br)Cc2ccn(COc3cccc(S)c3)n2)CCN1: -65.1
ONC1CC(C=Cc2ccn(COc3cccc(S)c3)n2)CCN1 + C -> C=CC1CCNC(NO)C1 + Cc1ccn(COc2cccc(S)c2)n1: 19.1
ONC1CC(C=Cc2ccn(COc3cccc(S)c3)n2)CCN1 + Br -> ONC1CC(CC(Br)c2ccn(COc3cccc(S)c3)n2)CCN1: -67.1
ONC1CC(C=Cc2ccn(COc3cccc(S)c3)n2)CCN1 + ClCl -> ONC1CC(C=Cc2ccn(COc3cc(S)cc(Cl)c3)n2)CCN1 + Cl: -107.9
ONC1CC(C=Cc2ccn(COc3cccc(S)c3)n2)CCN1 + Cl -> ONC1CC(CC(Cl)c2ccn(COc3cccc(S)c3)n2)CCN1: -46.7
ONC1CC(C=Cc2ccn(COc3cccc(S)c3)n2)CCN1 + O -> ONC1CC(CC(O)c2ccn(COc3cccc(S)c3)n2)CCN1: -17.5